Relaxed molecules: calculated positions (pm); atoms in the order of the SMILES, hydrogens last

C#CCCC(=S)OC

C1: at (-18.4, 279.0, 42.6)
C2: at (52.5, 204.1, -19.5)
C3: at (135.4, 110.2, -94.9)
C4: at (60.8, -19.8, -126.6)
C5: at (23.3, -94.3, -1.2)
S6: at (131.7, -151.2, 106.6)
O7: at (-108.6, -105.5, 8.9)
C8: at (-161.1, -170.9, 124.8)
H9: at (-80.0, 346.0, 97.4)
H10: at (225.0, 86.6, -37.5)
H11: at (167.1, 156.8, -188.2)
H12: at (-29.7, 1.4, -183.3)
H13: at (125.9, -83.9, -185.9)
H14: at (-268.7, -169.3, 111.8)
H15: at (-123.5, -272.7, 130.7)
H16: at (-131.5, -116.7, 214.3)

CO/C(C[SiH3])=N/CC(=O)O

C1: at (-192.9, -160.1, 108.4)
O2: at (-186.0, -24.8, 63.5)
C3: at (-63.4, 22.9, 37.6)
C4: at (-69.8, 162.3, -14.8)
Si5: at (-94.5, 164.9, -201.9)
N6: at (39.7, -49.5, 54.5)
C7: at (170.3, 5.4, 24.2)
C8: at (278.8, -98.6, 49.0)
O9: at (395.0, -76.1, 29.7)
O10: at (233.8, -216.1, 93.9)
H11: at (-150.5, -227.2, 34.0)
H12: at (-298.5, -180.5, 122.3)
H13: at (-139.0, -172.0, 202.1)
H14: at (-154.3, 213.6, 31.1)
H15: at (21.3, 216.7, 9.5)
H16: at (-219.7, 95.1, -235.6)
H17: at (-100.9, 305.0, -246.9)
H18: at (18.8, 96.9, -267.4)
H19: at (180.0, 36.8, -80.0)
H20: at (194.8, 91.4, 86.8)
H21: at (137.0, -206.1, 99.8)

CO/C=C/[C@H]1C[C@H]1CC#N

C1: at (-212.1, 199.0, 132.3)
O2: at (-77.4, 240.5, 118.1)
C3: at (-3.2, 169.5, 30.4)
C4: at (-42.1, 65.5, -44.2)
C5: at (49.9, -5.8, -136.2)
C6: at (197.5, -16.3, -109.1)
C7: at (110.6, -138.0, -96.2)
C8: at (83.2, -193.0, 41.8)
C9: at (-50.6, -252.0, 50.6)
N10: at (-157.2, -296.4, 55.3)
H11: at (-256.4, 264.6, 206.4)
H12: at (-265.8, 208.3, 37.8)
H13: at (-217.3, 95.4, 166.5)
H14: at (97.9, 207.8, 26.4)
H15: at (-144.0, 29.5, -40.0)
H16: at (22.6, -0.2, -240.8)
H17: at (235.0, 26.7, -17.3)
H18: at (265.3, -10.3, -192.9)
H19: at (117.8, -212.8, -174.0)
H20: at (89.2, -113.1, 115.8)
H21: at (156.7, -268.7, 68.8)

c1csc(-c2cccs2)c1

C1: at (-130.5, -207.7, -177.5)
C2: at (-246.5, -157.8, -125.6)
S3: at (-216.6, -31.0, -14.4)
C4: at (-45.9, -43.3, -35.9)
C5: at (45.0, 43.8, 36.2)
C6: at (15.5, 142.5, 126.9)
C7: at (130.9, 207.6, 177.6)
C8: at (246.5, 157.5, 124.9)
S9: at (215.5, 31.3, 13.4)
C10: at (-15.6, -142.3, -126.2)
H11: at (-127.3, -288.0, -249.5)
H12: at (-347.6, -188.2, -146.6)
H13: at (-85.5, 167.3, 156.0)
H14: at (128.4, 287.6, 249.8)
H15: at (347.8, 187.7, 145.4)
H16: at (85.7, -166.9, -154.5)